## Conformers, calculated (gas phase, atoms numbered as in the SMILES, hydrogens last, ±0.1 kcal/mol)

### NCOc1cccc(Cl)c1

conformer: shape | ΔE (kcal/mol)
1: H11-N1-C2-O3 -60°; N1-C2-O3-C4 -179°; C2-O3-C4-C5 179° | 0.00
2: H11-N1-C2-O3 60°; N1-C2-O3-C4 179°; C2-O3-C4-C5 0° | 0.10
3: H11-N1-C2-O3 -64°; N1-C2-O3-C4 73°; C2-O3-C4-C5 -174° | 0.15
4: H11-N1-C2-O3 -62°; N1-C2-O3-C4 73°; C2-O3-C4-C5 7° | 0.26

### NCOc1cccc(N)c1

1: H11-N1-C2-O3 62°; N1-C2-O3-C4 -73°; C2-O3-C4-C5 -7°; C7-C8-N9-H18 -26° | 0.00
2: H11-N1-C2-O3 60°; N1-C2-O3-C4 -180°; C2-O3-C4-C5 0°; C7-C8-N9-H18 -27° | 0.08
3: H11-N1-C2-O3 59°; N1-C2-O3-C4 72°; C2-O3-C4-C5 -172°; C7-C8-N9-H18 -154° | 0.34
4: H11-N1-C2-O3 60°; N1-C2-O3-C4 -179°; C2-O3-C4-C5 178°; C7-C8-N9-H18 155° | 0.34
5: H11-N1-C2-O3 -169°; N1-C2-O3-C4 78°; C2-O3-C4-C5 167°; C7-C8-N9-H18 27° | 3.54